Enthalpies of isomers of C7H16O2S (calculated, gas phase, 298.15 K, ±0.2 kcal/mol)

isomer                        ΔH relative to the lowest isomer listed (kcal/mol)
C[S@@](=O)[C@@H](O)CC(C)(C)C  0.0
C[S@@](=O)[C@H](O)CC(C)(C)C   0.2